Computed bond dissociation enthalpies of CN1CCC(S)CC1=O (gas phase, 298.15 K, machine-learned potential, ±0.5 kcal/mol):

{"bond": "C-N", "radicals_formed": "[CH3] + O=C1CC(S)CC[N]1", "bond_dissociation_enthalpy_kcal_per_mol": 92.4}
{"bond": "C-S", "radicals_formed": "CN1CC[CH]CC1=O + [SH]", "bond_dissociation_enthalpy_kcal_per_mol": 74.0}
{"bond": "C-H", "radicals_formed": "[CH2]N1CCC(S)CC1=O + [H]", "bond_dissociation_enthalpy_kcal_per_mol": 93.7}
{"bond": "C-H", "radicals_formed": "CN1[CH]CC(S)CC1=O + [H]", "bond_dissociation_enthalpy_kcal_per_mol": 90.8}
{"bond": "C-H", "radicals_formed": "CN1C[CH]C(S)CC1=O + [H]", "bond_dissociation_enthalpy_kcal_per_mol": 98.5}
{"bond": "C-H", "radicals_formed": "CN1CC[C](S)CC1=O + [H]", "bond_dissociation_enthalpy_kcal_per_mol": 93.0}
{"bond": "S-H", "radicals_formed": "CN1CCC([S])CC1=O + [H]", "bond_dissociation_enthalpy_kcal_per_mol": 87.9}
{"bond": "C-H", "radicals_formed": "CN1CCC(S)[CH]C1=O + [H]", "bond_dissociation_enthalpy_kcal_per_mol": 93.4}